Computed bond lengths and angles (gas phase, atoms numbered as in the SMILES, hydrogens last)

F[C@@]12CCCC[C@H]1CCC2:

bond	length (Å)
F1-C2	1.415
C2-C3	1.509
C3-C4	1.530
C4-C5	1.529
C5-C6	1.530
C6-C7	1.518
C7-C8	1.527
C8-C9	1.550
C9-C10	1.548
C7-C2	1.522
C10-C2	1.515

angle	value (degrees)
F1-C2-C3	107.0
F1-C2-C7	107.0
F1-C2-C10	106.4
C3-C2-C7	112.7
C3-C2-C10	119.4
C7-C2-C10	103.7
C2-C3-C4	110.0
C3-C4-C5	112.0
C4-C5-C6	111.9
C5-C6-C7	109.5
C6-C7-C8	119.0
C6-C7-C2	111.4
C8-C7-C2	102.7
C7-C8-C9	104.6

Cc1cn(C)c(CCO)n1:

bond	length (Å)
C1-C2	1.488
C2:C3	1.366
C3:N4	1.380
N4-C5	1.446
N4:C6	1.356
C6-C7	1.493
C7-C8	1.524
C8-O9	1.408
C6:N10	1.320
N10:C2	1.378

angle	value (degrees)
C1-C2-C3	129.1
C1-C2-N10	121.6
C3-C2-N10	109.4
C2-C3-N4	106.3
C3-N4-C5	126.5
C3-N4-C6	106.9
C5-N4-C6	126.5
N4-C6-C7	123.7
N4-C6-N10	111.2
C7-C6-N10	125.1
C6-C7-C8	111.3
C7-C8-O9	112.3
C6-N10-C2	106.2

CCc1c[nH]c2cc(F)ccc12:

bond	length (Å)
C1-C2	1.528
C2-C3	1.494
C3:C4	1.365
C4:N5	1.383
N5:C6	1.369
C6:C7	1.396
C7:C8	1.376
C8-F9	1.348
C8:C10	1.398
C10:C11	1.383
C11:C12	1.401
C12:C3	1.439
C12:C6	1.412

angle	value (degrees)
C1-C2-C3	112.6
C2-C3-C4	127.4
C2-C3-C12	126.4
C4-C3-C12	106.1
C3-C4-N5	110.1
C4-N5-C6	109.0
N5-C6-C7	130.0
N5-C6-C12	107.4
C7-C6-C12	122.6
C6-C7-C8	115.8
C7-C8-F9	118.3
C7-C8-C10	123.9
F9-C8-C10	117.8
C8-C10-C11	119.4

O=C(Oc1cccnc1)/C(=C/c1ccon1)n1nccn1:

bond	length (Å)
O1=C2	1.199
C2-O3	1.351
O3-C4	1.390
C4:C5	1.384
C5:C6	1.387
C6:C7	1.390
C7:N8	1.335
N8:C9	1.333
C2-C10	1.487
C10=C11	1.337
C11-C12	1.450
C12:C13	1.426
C13:C14	1.350
C14:O15	1.345
O15:N16	1.376
C10-N17	1.418
N17:N18	1.328
N18:C19	1.332
C19:C20	1.400
C20:N21	1.332
C9:C4	1.386
N16:C12	1.318
N21:N17	1.328

angle	value (degrees)
O1-C2-O3	125.4
O1-C2-C10	124.2
O3-C2-C10	110.4
C2-O3-C4	118.0
O3-C4-C5	122.6
O3-C4-C9	116.9
C5-C4-C9	120.4
C4-C5-C6	117.0
C5-C6-C7	119.1
C6-C7-N8	123.6
C7-N8-C9	117.3
N8-C9-C4	122.6
C2-C10-C11	120.0
C2-C10-N17	117.9